Geometry and vibrations, computed (gas phase, Å, at the energy minimum)

C#CCC[C@H](N)[S@](C)=O, C6H11NOS

20
C#CCC[C@H](N)[S@](C)=O C6H11NOS
H 3.74 -0.39 1.11
H -0.01 -0.29 2.15
C 0.19 0.14 0.16
H 0.04 1.30 1.80
H 0.15 -0.92 -0.06
C -2.05 0.50 -0.94
H -0.54 1.99 -0.61
O 2.03 1.92 0.80
S 1.96 0.67 0.00
H 2.55 -1.58 0.52
C -2.26 -2.05 -1.71
C -2.19 -0.90 -1.36
H -2.51 0.62 0.04
C -0.59 0.93 -0.87
N -0.31 0.40 1.48
H -2.35 -3.06 -2.02
H -0.12 0.81 -1.85
C 2.68 -0.62 1.02
H 2.21 -0.61 2.00
H -2.59 1.13 -1.64

Harmonic vibrations (cm^-1): 45, 56, 91, 173, 185, 212, 253, 273, 287, 320, 341, 375, 445, 522, 546, 639, 652, 688, 705, 821, 857, 885, 943, 950, 996, 1007, 1060, 1090, 1159, 1164, 1197, 1251, 1324, 1329, 1368, 1375, 1416, 1452, 1476, 1481, 1489, 1666, 2172, 3042, 3045, 3062, 3075, 3098, 3112, 3146, 3157, 3461, 3463, 3588
Zero-point energy: 430.6 kJ/mol
Entropy at 298.15 K (vibrations below 60 cm^-1 counted as 60): 431.3 J/(mol K)
Rotational constants (GHz): 2.650, 0.738, 0.684

C=C(C)[C@H](N)CC, C6H13N

20
C=C(C)[C@H](N)CC C6H13N
H -0.19 -0.59 1.58
H 2.06 -0.78 1.50
H -0.71 -2.56 0.31
H 1.82 -0.46 -2.16
C 2.04 -0.65 0.43
C 0.84 -0.34 -1.72
H 0.36 2.14 0.13
H -1.53 0.75 -0.79
H -2.20 0.60 0.82
H 0.47 0.65 -1.98
C 0.89 -0.52 -0.23
H -1.20 2.85 0.55
C -1.26 0.70 0.27
H 0.15 -1.06 -2.16
N -1.19 -1.71 0.06
H -0.29 1.94 1.75
C -0.56 1.98 0.70
H -2.09 -1.73 0.51
C -0.42 -0.55 0.51
H 2.99 -0.64 -0.09

Harmonic vibrations (cm^-1): 72, 111, 173, 204, 232, 261, 287, 308, 408, 450, 531, 578, 736, 746, 823, 888, 906, 919, 979, 1015, 1060, 1064, 1071, 1111, 1133, 1246, 1289, 1319, 1336, 1387, 1396, 1413, 1422, 1461, 1482, 1500, 1506, 1506, 1515, 1651, 1703, 2968, 3029, 3035, 3038, 3078, 3102, 3112, 3120, 3132, 3139, 3227, 3494, 3583
Zero-point energy: 480.0 kJ/mol
Entropy at 298.15 K (vibrations below 60 cm^-1 counted as 60): 378.5 J/(mol K)
Rotational constants (GHz): 2.862, 2.167, 1.735